**Heats of reaction, computed (gas phase, 298.15 K, ±0.9 kcal/mol)**

reaction	type	heat of reaction (kcal/mol)	Gibbs energy of reaction (kcal/mol)
COC(=O)C(OC(F)(F)F)c1ccccc1 + methane, C → CC(OC(F)(F)F)c1ccccc1 + methyl formate, COC=O	exchange of groups with methane	3.2	1.1
COC(=O)C(OC(F)(F)F)c1ccccc1 + chlorine, ClCl → O=C(OCCl)C(OC(F)(F)F)c1ccccc1 + hydrogen chloride, Cl	chlorination of a saturated carbon	-27.8	-26.7
COC(=O)C(OC(F)(F)F)c1ccccc1 + nitric acid, O[N+](=O)[O-] → COC(=O)C(OC(F)(F)F)c1ccccc1[N+](=O)[O-] + water, O	nitration of the aromatic ring with nitric acid	-27.1	-24.8
COC(=O)C(OC(F)(F)F)c1ccccc1 + nitric acid, O[N+](=O)[O-] → COC(=O)C(OC(F)(F)F)c1cccc([N+](=O)[O-])c1 + water, O	nitration of the aromatic ring with nitric acid	-29.5	-27.8
NC(=O)c1csc(C(F)(F)F)n1 + methane, C → Cc1nc(C(N)=O)cs1 + fluoroform, FC(F)F	exchange of groups with methane	-2.3	-4.8
NC(=O)c1csc(C(F)(F)F)n1 + water, O → ammonia, N + O=C(O)c1csc(C(F)(F)F)n1	hydrolysis of the C(=O)-N bond	5.4	5.7
NC(=O)c1csc(C(F)(F)F)n1 + nitric acid, O[N+](=O)[O-] → NC(=O)c1nc(C(F)(F)F)sc1[N+](=O)[O-] + water, O	nitration of the aromatic ring with nitric acid	-13.3	-12.2
NC(=O)c1csc(C(F)(F)F)n1 + methane, C → Cc1csc(C(F)(F)F)n1 + formamide, NC=O	exchange of groups with methane	9.3	6.6